Distorted molecules, calculated positions (Å) and forces (meV/Å, ±9). Atoms in the order of the SMILES, hydrogens last

# NCCCCOP(=O)(O)O

Energy above the relaxed shape: 386 meV

22
positions, forces
N 1.551 1.201 0.419 -817 525 -1172
C 1.940 -0.066 0.951 -52 -2362 -552
C 0.851 -1.158 0.721 253 786 917
C 0.537 -1.436 -0.726 23 -1246 -1590
C -0.843 -1.044 -1.212 -387 618 1587
O -1.011 0.371 -1.049 9 1115 21
P -1.898 1.095 0.092 -636 -3731 -88
O -2.546 0.047 0.934 439 1535 -777
O -2.891 2.011 -0.707 -2322 -634 281
O -0.933 2.079 0.737 -1213 1414 303
H 2.273 1.868 0.542 716 722 375
H 1.438 1.160 -0.598 -102 -228 393
H 2.839 -0.489 0.467 53 419 302
H 2.108 0.024 2.012 151 78 284
H -0.042 -0.825 1.245 -274 -65 40
H 1.168 -2.078 1.223 86 237 -72
H 1.250 -0.972 -1.417 183 69 189
H 0.619 -2.530 -0.951 30 720 262
H -1.021 -1.258 -2.247 109 -187 -489
H -1.603 -1.509 -0.590 -100 -287 -74
H -3.813 1.596 -0.621 2029 970 -241
H -0.022 1.776 0.719 1822 -467 101

# CC(=O)O/C=C/C1CCC1

Energy above the relaxed shape: 2514 meV

22
positions, forces
C -1.751 -0.962 4.110 -688 287 -314
C -1.942 -0.455 2.714 -5260 2461 -3543
O -3.277 0.075 2.105 7983 -3132 3532
O -0.768 -0.514 2.031 -1963 260 681
C -0.780 -0.072 0.720 -8 176 -525
C 0.344 -0.089 0.011 6 -53 144
C 0.416 0.364 -1.400 -29 19 -22
C 1.046 -0.577 -2.458 11 -15 -10
C 1.653 0.669 -3.139 8 -9 1
C 1.485 1.414 -1.798 16 -21 15
H -1.036 -0.327 4.630 -3 76 -53
H -2.702 -0.955 4.629 12 -7 28
H -1.340 -1.968 4.083 -17 -35 -102
H -1.740 0.265 0.358 -64 -27 134
H 1.255 -0.450 0.477 26 -3 -1
H -0.567 0.694 -1.743 -3 -3 14
H 1.824 -1.191 -2.002 -2 4 -5
H 0.377 -1.214 -3.032 2 7 10
H 2.653 0.587 -3.557 -19 -1 13
H 0.981 1.069 -3.897 2 -4 5
H 1.186 2.459 -1.813 -12 17 4
H 2.373 1.304 -1.175 4 2 -4